**Calculated conformers of O=C(O)C/C=C/C=C\C=C/[N+](=O)[O-] (gas phase, atoms numbered as in the SMILES, hydrogens last, from a machine-learned potential, ±0.4 kJ/mol)**

conformer: shape | ΔE (kJ/mol)
1: O1-C2-O3-H14 -1°; O1-C2-C4-C5 -16°; C2-C4-C5-C6 -131°; C5-C6-C7-C8 180°; C7-C8-C9-C10 180° | 0.0
2: O1-C2-O3-H14 0°; O1-C2-C4-C5 9°; C2-C4-C5-C6 128°; C5-C6-C7-C8 180°; C7-C8-C9-C10 -180° | 0.0
3: O1-C2-O3-H14 -1°; O1-C2-C4-C5 122°; C2-C4-C5-C6 -116°; C5-C6-C7-C8 -179°; C7-C8-C9-C10 180° | 1.5
4: O1-C2-O3-H14 -1°; O1-C2-C4-C5 -20°; C2-C4-C5-C6 1°; C5-C6-C7-C8 -179°; C7-C8-C9-C10 -179° | 3.6
5: O1-C2-O3-H14 0°; O1-C2-C4-C5 -2°; C2-C4-C5-C6 116°; C5-C6-C7-C8 42°; C7-C8-C9-C10 -169° | 5.4